## Tautomeric equilibria (computed, gas phase, 298.15 K, from a machine-learned potential, ±0.03 eV)

| tautomer A | tautomer B | ΔH (A to B) (eV) | ΔG (A to B) (eV) | B at equilibrium (%) |
| --- | --- | --- | --- | --- |
| CC(=O)Cc1cccc(C=CF)c1 | CC(O)=Cc1cccc(C=CF)c1 | 0.306 | 0.330 | <1 |
| CC(=O)Cc1cccc(C=CF)c1 | C=C(O)Cc1cccc(C=CF)c1 | 0.518 | 0.543 | <1 |
| CC(=O)NC=Cc1cccc(-c2cccs2)c1 | C=C(O)N=CCc1cccc(-c2cccs2)c1 | 1.063 | 1.094 | <1 |
| CC(=O)NC=Cc1cccc(-c2cccs2)c1 | C=C(O)NC=Cc1cccc(-c2cccs2)c1 | 1.048 | 1.069 | <1 |
| CC(=O)NC=Cc1cccc(-c2cccs2)c1 | CC(=O)N=CCc1cccc(-c2cccs2)c1 | 0.414 | 0.416 | <1 |
| CC(=O)NC=Cc1cccc(-c2cccs2)c1 | CC(O)=NC=Cc1cccc(-c2cccs2)c1 | 0.509 | 0.500 | <1 |